Conformers of COC(=O)OB(O)[C@@H]1[C@@H](NO)[C@]1(Cl)C#Cc1nnns1 (computed, isolated molecules, atoms numbered as in the SMILES, hydrogens last, ±0.4 kJ/mol)

| conformer | shape | energy above the lowest (kJ/mol) |
| --- | --- | --- |
| 1 | C1-O2-C3-O4 -6°; O2-C3-O5-B6 -175°; C3-O5-B6-O7 -10°; O5-B6-O7-H24 4°; O5-B6-C8-C9 8°; hydrogen bond O7-H···O4 1.88 Å | 0.0 |
| 2 | C1-O2-C3-O4 1°; O2-C3-O5-B6 180°; C3-O5-B6-O7 1°; O5-B6-O7-H24 0°; O5-B6-C8-C9 -157°; hydrogen bond O7-H···O4 1.85 Å | 7.1 |
| 3 | C1-O2-C3-O4 0°; O2-C3-O5-B6 180°; C3-O5-B6-O7 0°; O5-B6-O7-H24 -2°; O5-B6-C8-C9 -166°; hydrogen bond O7-H···O4 1.89 Å | 9.9 |
| 4 | C1-O2-C3-O4 0°; O2-C3-O5-B6 -170°; C3-O5-B6-O7 -178°; O5-B6-O7-H24 -4°; O5-B6-C8-C9 176° | 17.2 |
| 5 | C1-O2-C3-O4 0°; O2-C3-O5-B6 168°; C3-O5-B6-O7 174°; O5-B6-O7-H24 -1°; O5-B6-C8-C9 -60° | 23.9 |